## Conformers (calculated, gas phase, atoms numbered as in the SMILES, hydrogens last, ±0.4 kJ/mol)

### CCc1c(C(F)F)ccc2c1[C@@H](F)C[C@@H](C)[C@H](S)C2

conformer: shape, ΔE (kJ/mol)
1: C1-C2-C3-C4 99°; C3-C4-C5-F6 64°; C15-C17-S18-H36 -67°, 0.0
2: C1-C2-C3-C4 -94°; C3-C4-C5-F6 -63°; C15-C17-S18-H36 -65°, 11.0
3: C1-C2-C3-C4 84°; C3-C4-C5-F6 76°; C15-C17-S18-H36 174°, 13.2
4: C1-C2-C3-C4 85°; C3-C4-C5-F6 76°; C15-C17-S18-H36 64°, 13.9

### CCc1c(C(F)F)ccc2c1[C@@H](F)C[C@H](C)[C@H](S)C2

1: C1-C2-C3-C4 99°; C3-C4-C5-F6 63°; C15-C17-S18-H36 -80°, 0.0
2: C1-C2-C3-C4 100°; C3-C4-C5-F6 -66°; C15-C17-S18-H36 -82°, 1.1
3: C1-C2-C3-C4 -101°; C3-C4-C5-F6 56°; C15-C17-S18-H36 -149°, 6.0
4: C1-C2-C3-C4 -89°; C3-C4-C5-F6 164°; C15-C17-S18-H36 162°, 18.9

### CC(C)(C)COC(=O)OCC=O

1: C1-C2-C5-O6 -63°; C2-C5-O6-C7 103°; C5-O6-C7-O8 5°; O6-C7-O9-C10 174°; C7-O9-C10-C11 -73°, 0.0
2: C1-C2-C5-O6 179°; C2-C5-O6-C7 178°; C5-O6-C7-O8 0°; O6-C7-O9-C10 -179°; C7-O9-C10-C11 -70°, 1.2
3: C1-C2-C5-O6 -60°; C2-C5-O6-C7 -105°; C5-O6-C7-O8 -1°; O6-C7-O9-C10 174°; C7-O9-C10-C11 -74°, 2.9
4: C1-C2-C5-O6 -180°; C2-C5-O6-C7 -177°; C5-O6-C7-O8 0°; O6-C7-O9-C10 -179°; C7-O9-C10-C11 -176°, 4.7

### C=C[C@@H](Br)CCOC(F)(F)F

1: C1-C2-C3-Br4 115°; C2-C3-C5-C6 176°; C3-C5-C6-O7 -60°; C5-C6-O7-C8 -180°; C6-O7-C8-F9 -180°, 0.0
2: C1-C2-C3-Br4 119°; C2-C3-C5-C6 63°; C3-C5-C6-O7 62°; C5-C6-O7-C8 -179°; C6-O7-C8-F9 -180°, 0.9
3: C1-C2-C3-Br4 -120°; C2-C3-C5-C6 175°; C3-C5-C6-O7 -61°; C5-C6-O7-C8 180°; C6-O7-C8-F9 -180°, 2.7
4: C1-C2-C3-Br4 115°; C2-C3-C5-C6 176°; C3-C5-C6-O7 -176°; C5-C6-O7-C8 178°; C6-O7-C8-F9 -61°, 5.0
5: C1-C2-C3-Br4 115°; C2-C3-C5-C6 177°; C3-C5-C6-O7 -54°; C5-C6-O7-C8 -72°; C6-O7-C8-F9 -166°, 5.1

### Cc1ccc(/C=C/C=C\N)cc1

1: C4-C5-C6-C7 -2°; C6-C7-C8-C9 179°; C8-C9-N10-H22 -155°, 0.0
2: C4-C5-C6-C7 163°; C6-C7-C8-C9 -29°; C8-C9-N10-H22 -21°, 4.6
3: C4-C5-C6-C7 -162°; C6-C7-C8-C9 31°; C8-C9-N10-H22 -11°, 12.2
4: C4-C5-C6-C7 -18°; C6-C7-C8-C9 -33°; C8-C9-N10-H22 164°, 12.3

### Cc1ccc(/C=C\C=C\N)cc1

1: C4-C5-C6-C7 39°; C6-C7-C8-C9 -178°; C8-C9-N10-H22 151°, 0.0
2: C4-C5-C6-C7 42°; C6-C7-C8-C9 36°; C8-C9-N10-H22 -150°, 16.4
3: C4-C5-C6-C7 -143°; C6-C7-C8-C9 36°; C8-C9-N10-H22 -151°, 16.5
4: C4-C5-C6-C7 -136°; C6-C7-C8-C9 35°; C8-C9-N10-H22 153°, 17.3